Conformers, computed (isolated molecules, atoms numbered as in the SMILES, hydrogens last, machine-learned potential, ±0.1 kcal/mol)

**COC(=O)[C@@]12[C@H](CCO)S[C@@H]1N[C@@H]([C@H](N)S(N)(=O)=O)OCC[C@@H]2O**

conformer  shape                                                                                                                                                                                        ΔE (kcal/mol)
1          C1-O2-C3-O4 4°; O2-C3-C5-C6 -113°; C5-C6-C7-C8 80°; C6-C7-C8-O9 65°; C7-C8-O9-H33 -159°; hydrogen bond O24-H···N12 2.04 Å                                                                    0.00
2          C1-O2-C3-O4 0°; O2-C3-C5-C6 64°; C5-C6-C7-C8 89°; C6-C7-C8-O9 -75°; C7-C8-O9-H33 -175°; hydrogen bond N12-H···O24 2.07 Å; hydrogen bond N17-H···N12 2.25 Å; hydrogen bond O24-H···O9 1.84 Å  1.04
3          C1-O2-C3-O4 -3°; O2-C3-C5-C6 65°; C5-C6-C7-C8 76°; C6-C7-C8-O9 51°; C7-C8-O9-H33 -81°; hydrogen bond O24-H···N12 1.97 Å                                                                      1.43

**COC(=O)[C@@]12[C@H](CCO)S[C@@H]1N[C@H]([C@H](N)S(N)(=O)=O)OCC[C@@H]2O**

conformer  shape                                                                                                                                                                                        ΔE (kcal/mol)
1          C1-O2-C3-O4 0°; O2-C3-C5-C6 58°; C5-C6-C7-C8 -164°; C6-C7-C8-O9 87°; C7-C8-O9-H33 -51°; hydrogen bond O24-H···O20 2.00 Å                                                                     0.00
2          C1-O2-C3-O4 1°; O2-C3-C5-C6 -97°; C5-C6-C7-C8 -86°; C6-C7-C8-O9 85°; C7-C8-O9-H33 -74°; hydrogen bond O9-H···O24 1.78 Å; hydrogen bond N12-H···O18 2.06 Å; hydrogen bond O24-H···N12 1.96 Å  0.78
3          C1-O2-C3-O4 1°; O2-C3-C5-C6 57°; C5-C6-C7-C8 82°; C6-C7-C8-O9 -175°; C7-C8-O9-H33 71°; hydrogen bond O24-H···O18 2.10 Å; hydrogen bond O24-H···O20 2.16 Å                                    2.69
4          C1-O2-C3-O4 0°; O2-C3-C5-C6 62°; C5-C6-C7-C8 -174°; C6-C7-C8-O9 -179°; C7-C8-O9-H33 -60°; hydrogen bond N12-H···O19 2.03 Å; hydrogen bond O24-H···N12 1.88 Å                                 4.14
5          C1-O2-C3-O4 0°; O2-C3-C5-C6 24°; C5-C6-C7-C8 -171°; C6-C7-C8-O9 84°; C7-C8-O9-H33 -44°; hydrogen bond N12-H···O19 2.13 Å                                                                     8.88

**COC(=O)[C@@]12C[C@@H](C#C[C@H]3CO3)CCCO[C@@H]1[C@@H](SC)C2**

conformer  shape                                                    ΔE (kcal/mol)
1          C1-O2-C3-O4 1°; O2-C3-C5-C6 77°; C17-C18-S19-C20 172°    0.00
2          C1-O2-C3-O4 3°; O2-C3-C5-C6 67°; C17-C18-S19-C20 -71°    2.14
3          C1-O2-C3-O4 5°; O2-C3-C5-C6 32°; C17-C18-S19-C20 -72°    3.52
4          C1-O2-C3-O4 2°; O2-C3-C5-C6 -160°; C17-C18-S19-C20 -79°  3.55

**COC(=O)[C@@]12C[C@@H](C#C[C@H]3CO3)CCCO[C@H]1[C@H](SC)C2**

conformer  shape                                                   ΔE (kcal/mol)
1          C1-O2-C3-O4 3°; O2-C3-C5-C6 40°; C17-C18-S19-C20 75°    0.00
2          C1-O2-C3-O4 2°; O2-C3-C5-C6 60°; C17-C18-S19-C20 -55°   0.10
3          C1-O2-C3-O4 -3°; O2-C3-C5-C6 155°; C17-C18-S19-C20 78°  0.61
4          C1-O2-C3-O4 3°; O2-C3-C5-C6 67°; C17-C18-S19-C20 77°    0.65